# Bonds broken and formed, calculated (isolated molecules, 298.15 K, bond dissociation enthalpies in kJ/mol, ±2 kJ/mol)

CNC(N)=O + S (hydrogen sulfide) -> NC(=O)NS + C (methane)
Broken: N-C in CNC(N)=O 377.9, S-H in S (hydrogen sulfide) 380.5
Formed: N-S in NC(=O)NS 298.2, C-H in C (methane) 438.0
ΔH = 758.4 - 736.2 = 22.2 kJ/mol

COCNC(=O)NCN + ClCl (chlorine) -> NCNC(=O)NCOCCl + Cl (hydrogen chloride)
Broken: C-H in COCNC(=O)NCN 409.0, Cl-Cl in ClCl (chlorine) 242.0
Formed: C-Cl in NCNC(=O)NCOCCl 350.7, H-Cl in Cl (hydrogen chloride) 431.1
ΔH = 651.0 - 781.8 = -130.8 kJ/mol